**Bond lengths and angles (computed, isolated molecules, atoms numbered as in the SMILES, hydrogens last)**

CC(C)[C@]12CSC[C@@H]1CCN2:

bond: length (Å)
- C1-C2: 1.526
- C2-C3: 1.531
- C2-C4: 1.555
- C4-C5: 1.534
- C5-S6: 1.842
- S6-C7: 1.841
- C7-C8: 1.510
- C8-C9: 1.520
- C9-C10: 1.548
- C10-N11: 1.485
- C8-C4: 1.532
- N11-C4: 1.460

angle: value (degrees)
- C1-C2-C3: 108.1
- C1-C2-C4: 116.9
- C3-C2-C4: 110.2
- C2-C4-C5: 107.5
- C2-C4-C8: 117.5
- C2-C4-N11: 114.4
- C5-C4-C8: 101.0
- C5-C4-N11: 116.0
- C8-C4-N11: 99.8
- C4-C5-S6: 104.5
- C5-S6-C7: 94.5
- S6-C7-C8: 101.9
- C7-C8-C9: 127.1
- C7-C8-C4: 107.3

COC(=O)c1c[nH]nc1NC(=O)[C@H]1CC[C@@H](C(=O)OC)S1:

bond: length (Å)
- C1-O2: 1.433
- O2-C3: 1.340
- C3=O4: 1.213
- C3-C5: 1.453
- C5:C6: 1.381
- C6:N7: 1.337
- N7:N8: 1.357
- N8:C9: 1.325
- C9-N10: 1.378
- N10-C11: 1.380
- C11=O12: 1.214
- C11-C13: 1.518
- C13-C14: 1.524
- C14-C15: 1.522
- C15-C16: 1.522
- C16-C17: 1.509
- C17=O18: 1.203
- C17-O19: 1.344
- O19-C20: 1.432
- C16-S21: 1.840
- C9:C5: 1.421
- S21-C13: 1.832

angle: value (degrees)
- C1-O2-C3: 114.3
- O2-C3-O4: 123.5
- O2-C3-C5: 112.6
- O4-C3-C5: 123.9
- C3-C5-C6: 129.4
- C3-C5-C9: 126.1
- C6-C5-C9: 104.5
- C5-C6-N7: 106.3
- C6-N7-N8: 113.7
- N7-N8-C9: 104.0
- N8-C9-N10: 124.9
- N8-C9-C5: 111.5
- N10-C9-C5: 123.6
- C9-N10-C11: 131.0

O[C@H](/C=C/[C@H]1CO1)OC(F)(F)F:

bond: length (Å)
- O1-C2: 1.382
- C2-C3: 1.490
- C3=C4: 1.330
- C4-C5: 1.478
- C5-C6: 1.468
- C6-O7: 1.428
- C2-O8: 1.453
- O8-C9: 1.335
- C9-F10: 1.317
- C9-F11: 1.338
- C9-F12: 1.350
- O7-C5: 1.424

angle: value (degrees)
- O1-C2-C3: 110.6
- O1-C2-O8: 110.7
- C3-C2-O8: 106.3
- C2-C3-C4: 123.1
- C3-C4-C5: 122.7
- C4-C5-C6: 121.2
- C4-C5-O7: 116.9
- C6-C5-O7: 59.2
- C5-C6-O7: 58.9
- C6-O7-C5: 62.0
- C2-O8-C9: 114.8
- O8-C9-F10: 109.2
- O8-C9-F11: 112.8
- O8-C9-F12: 112.4

O[C@H](/C=C\[C@@H]1CO1)OC(F)(F)F:

bond: length (Å)
- O1-C2: 1.376
- C2-C3: 1.508
- C3=C4: 1.333
- C4-C5: 1.483
- C5-C6: 1.465
- C6-O7: 1.434
- C2-O8: 1.452
- O8-C9: 1.339
- C9-F10: 1.343
- C9-F11: 1.323
- C9-F12: 1.331
- O7-C5: 1.434

angle: value (degrees)
- O1-C2-C3: 114.5
- O1-C2-O8: 111.1
- C3-C2-O8: 106.0
- C2-C3-C4: 126.0
- C3-C4-C5: 126.4
- C4-C5-C6: 120.1
- C4-C5-O7: 117.8
- C6-C5-O7: 59.3
- C5-C6-O7: 59.3
- C6-O7-C5: 61.4
- C2-O8-C9: 115.7
- O8-C9-F10: 111.9
- O8-C9-F11: 108.3
- O8-C9-F12: 113.5